**Calculated geometry and vibrations of C#C[C@]1(F)[C@@H](O)CCCO[C@@]1(Cl)C#N, C9H9ClFNO2 (gas phase, Å, at the energy minimum)**

23
C#C[C@]1(F)[C@@H](O)CCCO[C@@]1(Cl)C#N C9H9ClFNO2
C 1.372 -1.389 -1.099
C -1.599 -0.977 -0.374
F 2.048 1.358 -0.808
H -2.376 1.014 -0.517
C -0.767 -1.842 0.565
C 1.321 -0.670 0.190
H -1.544 0.711 1.002
C -1.515 0.518 -0.071
H -2.634 -1.307 -0.282
O 0.405 -1.189 1.083
C -0.287 1.191 -0.671
H -0.476 -2.777 0.084
Cl 2.945 -0.877 0.913
H -1.309 -1.142 -1.410
H -1.319 -2.073 1.472
H -0.384 2.274 -0.544
H 0.538 1.262 -2.424
O -0.242 0.857 -2.036
N 1.418 -2.011 -2.072
C 1.110 2.101 2.365
C 1.053 0.848 0.019
C 1.116 1.510 1.318
H 1.126 2.611 3.297

Vibrational wavenumbers, cm⁻¹: 78, 112, 116, 137, 148, 157, 184, 234, 265, 274, 285, 310, 343, 373, 402, 413, 464, 491, 503, 535, 548, 593, 641, 662, 666, 693, 822, 851, 897, 929, 953, 1012, 1021, 1069, 1097, 1112, 1134, 1160, 1178, 1206, 1237, 1267, 1301, 1324, 1380, 1405, 1414, 1419, 1424, 1482, 1506, 1519, 2185, 2288, 3023, 3057, 3061, 3068, 3109, 3116, 3136, 3459, 3827
Zero-point energy: 4.592 eV
Entropy at 298.15 K (vibrations below 60 cm^-1 counted as 60): 471.9 J/(mol K)
Rotational constants (GHz): 0.773, 0.678, 0.578